Reaction enthalpies from bond strengths, calculated (gas phase, 298.15 K, bond dissociation enthalpies in kJ/mol, from a machine-learned potential, ±2 kJ/mol):

CSCC(O)CC=O + CCl -> CCSC + O=CCC(O)Cl
Broken: C-C in CSCC(O)CC=O 332, C-Cl in CCl 350
Formed: C-C in CCSC 342, C-Cl in O=CCC(O)Cl 345
ΔH = 682 - 687 = -5 kJ/mol